Calculated vibrations (gas phase, harmonic):

**CC(C)COC(=N)Cc1ccc([N+](=O)[O-])cc1, C12H16N2O3**

Frequencies (harmonic, cm-1): 16, 17, 37, 54, 57, 70, 103, 147, 173, 220, 224, 235, 256, 283, 320, 347, 370, 411, 417, 434, 487, 507, 527, 554, 641, 651, 672, 715, 770, 828, 846, 852, 864, 871, 886, 923, 934, 945, 957, 969, 987, 993, 998, 1033, 1037, 1120, 1130, 1134, 1169, 1197, 1198, 1200, 1213, 1232, 1282, 1311, 1334, 1334, 1346, 1376, 1386, 1397, 1408, 1422, 1443, 1448, 1477, 1495, 1498, 1511, 1514, 1522, 1538, 1587, 1652, 1656, 1706, 3030, 3031, 3035, 3046, 3057, 3095, 3102, 3102, 3108, 3117, 3127, 3188, 3188, 3235, 3235, 3517
Zero-point energy: 170.2 kcal/mol
Entropy at 298.15 K (vibrations below 60 cm^-1 counted as 60): 555.5 J/(mol K)
Rotational constants (GHz): 1.847, 0.140, 0.138

**CCC(=N)OCC#N, C5H8N2O**

Frequencies (harmonic, cm-1): 46, 66, 85, 212, 213, 275, 316, 357, 420, 530, 655, 700, 796, 842, 864, 926, 969, 1044, 1057, 1106, 1112, 1127, 1278, 1314, 1348, 1378, 1413, 1430, 1476, 1488, 1507, 1518, 1724, 2301, 3053, 3061, 3094, 3110, 3132, 3143, 3155, 3539
Zero-point energy: 81.7 kcal/mol
Entropy at 298.15 K (vibrations below 60 cm^-1 counted as 60): 387.4 J/(mol K)
Rotational constants (GHz): 3.469, 1.292, 1.195

**CCC(=N)OCCC(=O)O, C6H11NO3**

Frequencies (harmonic, cm-1): 40, 64, 110, 123, 167, 208, 224, 254, 333, 388, 454, 469, 595, 624, 699, 718, 791, 816, 842, 878, 926, 928, 992, 1042, 1046, 1077, 1106, 1123, 1149, 1223, 1284, 1304, 1315, 1343, 1357, 1402, 1418, 1462, 1478, 1485, 1490, 1508, 1514, 1521, 1694, 1831, 3053, 3061, 3073, 3082, 3109, 3132, 3141, 3145, 3158, 3318, 3541
Zero-point energy: 111.0 kcal/mol
Entropy at 298.15 K (vibrations below 60 cm^-1 counted as 60): 422.6 J/(mol K)
Rotational constants (GHz): 3.684, 0.626, 0.568

**CCC(=N)OCCC(C)=O, C7H13NO2**

Frequencies (harmonic, cm-1): 39, 68, 84, 93, 101, 136, 176, 216, 256, 354, 377, 395, 472, 519, 590, 604, 703, 759, 796, 845, 849, 870, 951, 962, 1006, 1047, 1070, 1097, 1108, 1120, 1131, 1204, 1273, 1279, 1298, 1348, 1371, 1387, 1398, 1418, 1442, 1463, 1474, 1488, 1489, 1502, 1504, 1516, 1707, 1769, 3041, 3047, 3053, 3057, 3083, 3106, 3116, 3121, 3132, 3142, 3143, 3165, 3532
Zero-point energy: 124.2 kcal/mol
Entropy at 298.15 K (vibrations below 60 cm^-1 counted as 60): 446.1 J/(mol K)
Rotational constants (GHz): 1.886, 0.973, 0.888

**CCC(=N)OCSC, C5H11NOS**

Frequencies (harmonic, cm-1): 43, 61, 83, 131, 158, 176, 252, 264, 312, 337, 467, 554, 622, 732, 802, 803, 866, 902, 914, 979, 982, 1032, 1037, 1110, 1112, 1117, 1257, 1294, 1302, 1340, 1360, 1417, 1441, 1474, 1480, 1486, 1494, 1511, 1517, 1706, 3045, 3049, 3054, 3066, 3090, 3121, 3128, 3129, 3140, 3154, 3531
Zero-point energy: 100.7 kcal/mol
Entropy at 298.15 K (vibrations below 60 cm^-1 counted as 60): 418.8 J/(mol K)
Rotational constants (GHz): 4.458, 0.711, 0.660